Tautomeric equilibria (calculated, gas phase, 298.15 K, ±0.7 kcal/mol)

| tautomer A | tautomer B | ΔH (A to B) (kcal/mol) | ΔG (A to B) (kcal/mol) |
| --- | --- | --- | --- |
| CC(=N)COC=C[Si](C)(C)C | C=C(N)COC=C[Si](C)(C)C | 2.5 | 3.0 |
| CC(N)=COC=C[Si](C)(C)C | C=C(N)COC=C[Si](C)(C)C | 1.0 | 1.7 |
| CC(=O)N=C1CC(C(F)(F)F)=C(S(C)(=O)=O)O1 | CC(=O)Nc1cc(C(F)(F)F)c(S(C)(=O)=O)o1 | -15.1 | -15.4 |
| C=C(O)Nc1cc(C(F)(F)F)c(S(C)(=O)=O)o1 | CC(=O)Nc1cc(C(F)(F)F)c(S(C)(=O)=O)o1 | -24.4 | -25.1 |
| C=C(O)N=C1CC(C(F)(F)F)=C(S(C)(=O)=O)O1 | CC(=O)Nc1cc(C(F)(F)F)c(S(C)(=O)=O)o1 | -31.7 | -32.6 |
| CC(O)=Nc1cc(C(F)(F)F)c(S(C)(=O)=O)o1 | CC(=O)Nc1cc(C(F)(F)F)c(S(C)(=O)=O)o1 | -6.9 | -7.7 |